## Calculated geometry and vibrations (isolated molecules, Å, at the energy minimum)

### CN(C)[C@@H]1CCC[C@@H](Cc2ccccc2)N1, C14H22N2

38
C14H22N2
H 2.99 2.79 -0.10
H 3.60 1.65 -1.32
H 0.55 -1.24 -0.16
H 2.96 1.14 2.22
H 0.72 2.42 -1.33
C 3.15 1.72 -0.33
H 1.43 0.86 3.04
H 2.80 -1.12 1.17
H 0.98 -2.66 1.77
C 1.18 1.13 0.96
N 1.91 0.96 -0.32
C -3.85 0.46 -1.30
H 3.86 1.31 0.39
C -1.37 -1.61 0.72
C 2.20 -0.89 2.04
H -1.27 -2.70 0.62
H -4.61 1.20 -1.12
H 0.96 2.20 1.10
C -1.89 -1.46 -1.74
C 0.84 -1.59 1.92
H 1.66 1.32 -2.36
H -0.73 0.83 0.31
H -2.35 -1.23 -3.83
H -1.13 -2.21 -1.92
H -1.88 -1.40 1.66
H -4.10 0.48 -3.44
C 1.08 1.38 -1.44
C -2.17 -1.06 -0.43
H 0.22 0.72 -1.55
H 2.73 -1.25 2.92
C -3.56 0.05 -2.60
C -2.58 -0.91 -2.82
N -0.09 0.43 0.98
H -3.38 0.22 0.78
C 0.03 -1.01 0.78
C -3.16 -0.10 -0.23
C 2.00 0.62 2.14
H 0.28 -1.45 2.85

Frequencies (harmonic, cm-1): 35, 46, 52, 68, 114, 136, 210, 218, 237, 251, 276, 347, 354, 363, 386, 412, 417, 456, 478, 509, 542, 560, 596, 628, 683, 713, 759, 780, 817, 824, 853, 862, 876, 890, 930, 944, 974, 988, 990, 1005, 1018, 1020, 1050, 1067, 1074, 1080, 1103, 1117, 1121, 1123, 1157, 1172, 1178, 1193, 1198, 1222, 1230, 1234, 1263, 1280, 1302, 1314, 1332, 1348, 1359, 1362, 1368, 1377, 1391, 1394, 1420, 1439, 1471, 1477, 1483, 1488, 1490, 1495, 1499, 1507, 1511, 1515, 1526, 1532, 1630, 1653, 2920, 2925, 2933, 2955, 3022, 3036, 3039, 3056, 3073, 3081, 3086, 3089, 3090, 3109, 3124, 3138, 3166, 3172, 3185, 3194, 3206, 3535
Zero-point energy: 214.9 kcal/mol
Entropy at 298.15 K (vibrations below 60 cm^-1 counted as 60): 510.3 J/(mol K)
Rotational constants (GHz): 0.921, 0.340, 0.287

### CN(C)[C@@H]1CCC[C@H](Cc2ccccc2)N1, C14H22N2

38
C14H22N2
C -3.01 1.46 1.77
C 0.04 2.84 -1.19
C -3.27 0.13 -0.21
C 3.13 -2.53 1.71
C 2.34 -3.68 1.70
H -3.79 0.95 -0.71
H -0.27 -0.62 0.33
H -4.01 -0.51 0.26
H 0.42 1.29 -2.65
H -0.08 3.62 -1.94
C 1.20 -2.85 -0.26
N -0.34 0.14 -0.34
H 1.55 0.97 0.15
H 0.75 -4.72 0.69
H 2.48 -4.44 2.45
H -1.86 1.93 -1.60
H -2.72 -0.45 -0.95
C 0.89 1.70 -1.74
H 0.45 -2.98 -1.03
H -0.60 1.62 1.15
H 1.89 2.05 -2.01
H 1.23 -1.01 -2.14
H -3.43 2.36 1.31
H 3.57 -0.67 0.75
H -3.83 0.90 2.23
C 2.95 -1.55 0.74
H -1.91 3.12 -0.30
C 1.78 -0.61 -1.28
C 1.37 -3.83 0.71
H 2.75 -0.25 -1.64
H 3.89 -2.40 2.47
C 1.99 -1.70 -0.26
H 0.56 3.29 -0.34
C -1.13 1.20 0.28
C 1.00 0.57 -0.72
N -2.34 0.59 0.81
H -2.32 1.75 2.55
C -1.32 2.32 -0.74

Frequencies (harmonic, cm-1): 30, 42, 53, 80, 128, 156, 162, 224, 253, 268, 273, 285, 325, 343, 360, 411, 421, 426, 459, 510, 517, 573, 574, 599, 629, 712, 762, 819, 826, 839, 860, 864, 885, 908, 929, 953, 963, 988, 989, 1004, 1018, 1049, 1052, 1072, 1080, 1082, 1116, 1123, 1130, 1149, 1160, 1172, 1177, 1195, 1198, 1219, 1234, 1242, 1251, 1296, 1311, 1324, 1332, 1349, 1358, 1363, 1368, 1379, 1382, 1415, 1420, 1438, 1464, 1474, 1481, 1486, 1488, 1490, 1492, 1501, 1509, 1513, 1527, 1532, 1632, 1653, 2902, 2919, 2950, 2958, 3020, 3026, 3036, 3040, 3069, 3075, 3077, 3080, 3090, 3094, 3117, 3140, 3166, 3174, 3185, 3194, 3207, 3494
Zero-point energy: 214.6 kcal/mol
Entropy at 298.15 K (vibrations below 60 cm^-1 counted as 60): 512.9 J/(mol K)
Rotational constants (GHz): 0.820, 0.310, 0.257